Conformers (calculated, gas phase, atoms numbered as in the SMILES, hydrogens last, from a machine-learned potential, ±0.1 kcal/mol)

O/N=C\c1ccc(SCc2ccccn2)cc1:

| conformer | shape | ΔE (kcal/mol) |
| --- | --- | --- |
| 1 | H18-O1-N2-C3 179°; N2-C3-C4-C5 2°; C6-C7-S8-C9 -169°; C7-S8-C9-C10 63°; S8-C9-C10-C11 45° | 0.00 |
| 2 | H18-O1-N2-C3 -180°; N2-C3-C4-C5 -1°; C6-C7-S8-C9 -10°; C7-S8-C9-C10 -64°; S8-C9-C10-C11 -45° | 0.08 |
| 3 | H18-O1-N2-C3 179°; N2-C3-C4-C5 -178°; C6-C7-S8-C9 -169°; C7-S8-C9-C10 64°; S8-C9-C10-C11 49° | 0.09 |
| 4 | H18-O1-N2-C3 -180°; N2-C3-C4-C5 2°; C6-C7-S8-C9 -70°; C7-S8-C9-C10 -65°; S8-C9-C10-C11 92° | 0.97 |
| 5 | H18-O1-N2-C3 -179°; N2-C3-C4-C5 -179°; C6-C7-S8-C9 72°; C7-S8-C9-C10 65°; S8-C9-C10-C11 -92° | 1.04 |

O/N=C/c1ccc2c(N[C@@H](Cl)[C@@H]3CCCCS3)cccc2c1:

| conformer | shape | ΔE (kcal/mol) |
| --- | --- | --- |
| 1 | H23-O1-N2-C3 -180°; N2-C3-C4-C5 0°; C7-C8-N9-C10 165°; C8-N9-C10-Cl11 82°; N9-C10-C12-C13 170°; C10 on C12 axial | 0.00 |
| 2 | H23-O1-N2-C3 180°; N2-C3-C4-C5 -2°; C7-C8-N9-C10 75°; C8-N9-C10-Cl11 63°; N9-C10-C12-C13 65°; C10 on C12 equatorial | 0.06 |
| 3 | H23-O1-N2-C3 179°; N2-C3-C4-C5 -2°; C7-C8-N9-C10 75°; C8-N9-C10-Cl11 69°; N9-C10-C12-C13 -61°; C10 on C12 equatorial | 1.41 |
| 4 | H23-O1-N2-C3 -180°; N2-C3-C4-C5 0°; C7-C8-N9-C10 75°; C8-N9-C10-Cl11 64°; N9-C10-C12-C13 74° | 2.27 |
| 5 | H23-O1-N2-C3 180°; N2-C3-C4-C5 0°; C7-C8-N9-C10 81°; C8-N9-C10-Cl11 75°; N9-C10-C12-C13 180°; C10 on C12 equatorial | 3.80 |

O/N=C/c1ccc2c(N[C@@H](Cl)[C@H]3CCCCS3)cccc2c1:

| conformer | shape | ΔE (kcal/mol) |
| --- | --- | --- |
| 1 | H23-O1-N2-C3 -180°; N2-C3-C4-C5 -179°; C7-C8-N9-C10 -177°; C8-N9-C10-Cl11 69°; N9-C10-C12-C13 176°; C10 on C12 axial | 0.00 |
| 2 | H23-O1-N2-C3 -180°; N2-C3-C4-C5 2°; C7-C8-N9-C10 -176°; C8-N9-C10-Cl11 69°; N9-C10-C12-C13 178° | 0.87 |
| 3 | H23-O1-N2-C3 180°; N2-C3-C4-C5 -1°; C7-C8-N9-C10 -121°; C8-N9-C10-Cl11 81°; N9-C10-C12-C13 -58°; C10 on C12 axial | 1.08 |
| 4 | H23-O1-N2-C3 180°; N2-C3-C4-C5 -180°; C7-C8-N9-C10 -179°; C8-N9-C10-Cl11 71°; N9-C10-C12-C13 47°; C10 on C12 axial | 1.83 |
| 5 | H23-O1-N2-C3 -180°; N2-C3-C4-C5 -180°; C7-C8-N9-C10 75°; C8-N9-C10-Cl11 67°; N9-C10-C12-C13 60°; C10 on C12 equatorial | 2.13 |